Computed bonds broken and formed (isolated molecules, 298.15 K, bond dissociation enthalpies in kJ/mol, ±3 kJ/mol):

CC#CCC(C(=O)O)N(C)C + BrBr -> CC#CCC(Br)N(C)C + O=C(O)Br
Broken: C-C in CC#CCC(C(=O)O)N(C)C 355.8, Br-Br in BrBr 192.5
Formed: C-Br in CC#CCC(Br)N(C)C 295.7, C-Br in O=C(O)Br 287.7
ΔH = 548.3 - 583.4 = -35.1 kJ/mol

CC(C)c1cc2cccc(C#N)c2[nH]1 + Cl -> CC(Cl)c1cc2cccc(C#N)c2[nH]1 + C
Broken: C-C in CC(C)c1cc2cccc(C#N)c2[nH]1 310.7, Cl-H in Cl 431.1
Formed: C-Cl in CC(Cl)c1cc2cccc(C#N)c2[nH]1 290.1, C-H in C 438.0
ΔH = 741.8 - 728.1 = 13.7 kJ/mol

O=S(=O)(NCO)c1cccc(C2CC2)c1 + Cl -> O=S(=O)(NCCl)c1cccc(C2CC2)c1 + O
Broken: C-O in O=S(=O)(NCO)c1cccc(C2CC2)c1 398.3, Cl-H in Cl 431.1
Formed: C-Cl in O=S(=O)(NCCl)c1cccc(C2CC2)c1 336.8, O-H in O 496.4
ΔH = 829.4 - 833.2 = -3.8 kJ/mol